Reaction thermochemistry (calculated, gas phase, 298.15 K, machine-learned potential, ±0.6 kcal/mol)

| reaction | type | heat of reaction (kcal/mol) | ΔG (kcal/mol) | log10 K |
| --- | --- | --- | --- | --- |
| C#Cc1ccc(C)cn1 + ClCl = C#Cc1ccc(CCl)cn1 + Cl | chlorination of a saturated carbon | -26.4 | -25.5 | 18.7 |
| C#Cc1ccc(C)cn1 + O[N+](=O)[O-] = C#Cc1ccc(C)c([N+](=O)[O-])n1 + O | nitration of the aromatic ring with nitric acid | -27.1 | -25.3 | 18.5 |
| C#Cc1ccc(C)cn1 + [H][H] = C=Cc1ccc(C)cn1 | hydrogenation of the C#C bond to C=C | -43.9 | -34.9 | 25.6 |
| C#Cc1ccc(F)nc1 + [H][H] = C=Cc1ccc(F)nc1 | hydrogenation of the C#C bond to C=C | -41.4 | -32.7 | 24.0 |
| C#Cc1ccc(F)nc1 + O[N+](=O)[O-] = C#Cc1cnc(F)c([N+](=O)[O-])c1 + O | nitration of the aromatic ring with nitric acid | -20.8 | -19.6 | 14.3 |
| C#Cc1ccc(F)nc1 + O[N+](=O)[O-] = C#Cc1ccc(F)nc1[N+](=O)[O-] + O | nitration of the aromatic ring with nitric acid | -22.7 | -21.7 | 15.9 |
| C#Cc1ccc(F)nc1 + ClCl = C#Cc1ccc(F)nc1Cl + Cl | chlorination of the aromatic ring | -28.7 | -28.2 | 20.7 |
| C#Cc1ccc(O)nc1 + ClCl = C#Cc1cnc(O)c(Cl)c1 + Cl | chlorination of the aromatic ring | -26.3 | -25.8 | 18.9 |
| C#Cc1ccc(O)nc1 + O[N+](=O)[O-] = C#Cc1ccc(O)nc1[N+](=O)[O-] + O | nitration of the aromatic ring with nitric acid | -23.9 | -22.8 | 16.7 |
| C#Cc1ccc(O)nc1 + ClCl = C#Cc1cnc(O)cc1Cl + Cl | chlorination of the aromatic ring | -28.0 | -27.5 | 20.2 |
| C#Cc1ccc(O)nc1 + [H][H] = C=Cc1ccc(O)nc1 | hydrogenation of the C#C bond to C=C | -41.1 | -32.4 | 23.8 |
| C#Cc1ccc(S)nc1 + ClCl = C#Cc1cnc(S)c(Cl)c1 + Cl | chlorination of the aromatic ring | -28.0 | -27.3 | 20.0 |
| C#Cc1ccc(S)nc1 + C = C#C + Cc1ccc(S)nc1 | exchange of groups with methane | 7.6 | 7.0 | -5.1 |
| C#Cc1ccc(S)nc1 + [H][H] = C=Cc1ccc(S)nc1 | hydrogenation of the C#C bond to C=C | -41.3 | -32.6 | 23.9 |
| C#Cc1ccc(S)nc1 + O[N+](=O)[O-] = C#Cc1cnc(S)c([N+](=O)[O-])c1 + O | nitration of the aromatic ring with nitric acid | -25.8 | -23.9 | 17.6 |
| C=Cc1ccc(F)cn1 + C=CC=C = Fc1ccc(C2CC=CCC2)nc1 | Diels-Alder reaction with 1,3-butadiene | -38.0 | -23.4 | 17.1 |
| C=Cc1ccc(F)cn1 + O[N+](=O)[O-] = C=Cc1ncc(F)cc1[N+](=O)[O-] + O | nitration of the aromatic ring with nitric acid | -23.5 | -22.2 | 16.3 |
| C=Cc1ccc(F)cn1 + BrBr = Fc1ccc(C(Br)CBr)nc1 | addition of bromine to the C=C bond | -26.7 | -15.4 | 11.3 |
| C=Cc1ccc(F)cn1 + O = OCCc1ccc(F)cn1 | addition of water to the C=C bond | -8.9 | 2.6 | -1.9 |
| C=Cc1ccc(F)nc1 + O = CC(O)c1ccc(F)nc1 | addition of water to the C=C bond | -9.8 | 1.4 | -1.0 |
| C=Cc1ccc(F)nc1 + ClCl = C=Cc1cnc(F)cc1Cl + Cl | chlorination of the aromatic ring | -27.8 | -27.1 | 19.9 |
| C=Cc1ccc(F)nc1 + C = C=C + Cc1ccc(F)nc1 | exchange of groups with methane | 6.6 | 5.3 | -3.8 |
| C=Cc1ccc(F)nc1 + O = OCCc1ccc(F)nc1 | addition of water to the C=C bond | -7.1 | 4.1 | -3.0 |
| C=Cc1ccc(N)nc1 + O[N+](=O)[O-] = C=Cc1cnc(N)cc1[N+](=O)[O-] + O | nitration of the aromatic ring with nitric acid | -25.3 | -23.7 | 17.3 |
| C=Cc1ccc(N)nc1 + C = C=C + Cc1ccc(N)nc1 | exchange of groups with methane | 7.5 | 6.2 | -4.6 |
| C=Cc1ccc(N)nc1 + ClCl = C=Cc1ccc(N)nc1Cl + Cl | chlorination of the aromatic ring | -30.3 | -29.8 | 21.8 |
| C=Cc1ccc(N)nc1 + C=CC=C = Nc1ccc(C2CC=CCC2)cn1 | Diels-Alder reaction with 1,3-butadiene | -36.9 | -22.1 | 16.2 |